One bond to hydrogen stretched or pressed: calculated positions (Å) and forces (eV/Å, ±0.009); atoms in the order of the SMILES, hydrogens last

molecule	bond	relaxed length (Å)	length (Å)	force on H, away from its neighbour (eV/Å)	energy above the relaxed shape (eV)
C[Si](C)(C)[C@@H]1CC[C@@H](C=O)C1	C3–H16	1.091	1.418	-4.468	0.992

C[Si](C)(C)[C@@H]1CC[C@@H](C=O)C1:

{"atoms": ["C", "Si", "C", "C", "C", "C", "C", "C", "C", "O", "C", "H", "H", "H", "H", "H", "H", "H", "H", "H", "H", "H", "H", "H", "H", "H", "H", "H", "H"],
 "positions": [[-1.611, 1.281, 2.133], [-1.314, 0.866, 0.335], [-0.956, 2.435, -0.619], [-2.826, 0.033, -0.382], [0.148, -0.306, 0.212], [1.474, 0.219, 0.782], [2.544, -0.75, 0.243], [1.933, -1.392, -1.014], [1.691, -2.873, -0.874], [1.869, -3.527, 0.125], [0.56, -0.703, -1.21], [-0.75, 1.792, 2.567], [-1.794, 0.379, 2.719], [-2.477, 1.933, 2.248], [-1.798, 3.125, -0.543], [0.191, 3.102, -0.118], [-0.791, 2.234, -1.679], [-3.707, 0.671, -0.292], [-2.69, -0.192, -1.441], [-3.042, -0.905, 0.133], [-0.114, -1.223, 0.756], [1.661, 1.227, 0.403], [1.475, 0.274, 1.871], [2.754, -1.531, 0.971], [3.479, -0.242, 0.019], [2.551, -1.265, -1.905], [1.284, -3.355, -1.783], [0.69, 0.189, -1.827], [-0.165, -1.346, -1.713]],
 "forces": [[-0.006, 0.008, -0.022], [0.252, 0.043, 0.201], [2.951, 1.646, 1.327], [-0.046, 0.069, -0.055], [-0.001, 0.006, 0.01], [0.016, 0.018, 0.011], [-0.019, -0.007, -0.002], [0.006, 0.024, 0.003], [0.007, -0.017, 0.041], [-0.008, 0.013, -0.023], [-0.003, -0.02, -0.026], [0.0, -0.003, -0.016], [-0.008, -0.019, 0.009], [-0.008, 0.008, 0.005], [0.213, 0.193, 0.099], [-3.623, -2.068, -1.6], [0.248, 0.151, 0.061], [0.01, -0.014, -0.001], [-0.002, -0.013, -0.011], [0.027, 0.013, 0.011], [-0.006, 0.004, -0.003], [-0.01, -0.02, 0.007], [-0.003, -0.007, -0.011], [0.004, -0.006, 0.0], [0.006, 0.005, -0.002], [0.002, 0.0, -0.005], [-0.005, -0.009, -0.014], [0.005, -0.001, 0.001], [0.005, 0.006, 0.007]]}